Vibrations, computed (isolated molecules, harmonic):

COc1c(P(C)C)coc1Nc1ccnnc1C, C12H16N3O2P:

Vibrational wavenumbers, cm⁻¹: 22, 34, 35, 61, 71, 105, 125, 143, 186, 189, 192, 207, 211, 237, 243, 254, 281, 308, 352, 368, 384, 397, 416, 430, 470, 546, 562, 586, 614, 649, 688, 697, 710, 725, 765, 797, 816, 831, 837, 859, 894, 899, 921, 975, 981, 996, 1005, 1057, 1059, 1070, 1125, 1129, 1182, 1183, 1212, 1219, 1234, 1272, 1298, 1313, 1328, 1338, 1398, 1408, 1418, 1441, 1465, 1476, 1476, 1487, 1493, 1496, 1498, 1503, 1508, 1521, 1568, 1610, 1637, 1696, 3025, 3035, 3037, 3038, 3084, 3115, 3124, 3124, 3134, 3135, 3156, 3161, 3186, 3202, 3272, 3613
Zero-point energy: 710 kJ/mol
Entropy at 298.15 K (vibrations below 60 cm^-1 counted as 60): 583.6 J/(mol K)
Rotational constants (GHz): 0.861, 0.192, 0.189

N#CCNC(=O)CC(=O)O, C5H6N2O3:

Vibrational wavenumbers, cm⁻¹: 18, 26, 55, 77, 193, 244, 296, 335, 349, 405, 472, 566, 608, 639, 668, 703, 727, 857, 921, 934, 968, 1059, 1132, 1172, 1233, 1290, 1302, 1317, 1390, 1420, 1445, 1466, 1584, 1753, 1804, 2298, 3066, 3086, 3136, 3141, 3552, 3762
Zero-point energy: 308 kJ/mol
Entropy at 298.15 K (vibrations below 60 cm^-1 counted as 60): 422.0 J/(mol K)
Rotational constants (GHz): 2.403, 0.720, 0.620

CCSC(=O)CSC, C5H10OS2:

Vibrational wavenumbers, cm⁻¹: 39, 58, 91, 92, 169, 184, 195, 265, 280, 315, 381, 498, 587, 671, 701, 725, 758, 775, 889, 984, 993, 1004, 1061, 1078, 1090, 1209, 1258, 1289, 1308, 1362, 1415, 1453, 1460, 1471, 1492, 1499, 1508, 1726, 3045, 3049, 3065, 3072, 3120, 3125, 3134, 3142, 3144, 3155
Zero-point energy: 379 kJ/mol
Entropy at 298.15 K (vibrations below 60 cm^-1 counted as 60): 429.9 J/(mol K)
Rotational constants (GHz): 2.501, 0.799, 0.740

Nc1ccc(Cc2cccc(O)c2)cc1, C13H13NO:

Vibrational wavenumbers, cm⁻¹: 11, 20, 46, 136, 194, 233, 250, 264, 296, 338, 350, 397, 415, 430, 446, 499, 517, 535, 556, 622, 648, 652, 702, 719, 764, 786, 804, 830, 837, 855, 871, 896, 934, 949, 972, 980, 986, 1016, 1034, 1091, 1099, 1143, 1174, 1185, 1194, 1199, 1205, 1233, 1288, 1303, 1326, 1346, 1350, 1359, 1367, 1470, 1481, 1495, 1541, 1559, 1634, 1651, 1657, 1660, 1675, 3033, 3076, 3150, 3164, 3165, 3178, 3180, 3182, 3195, 3212, 3565, 3666, 3842
Zero-point energy: 605 kJ/mol
Entropy at 298.15 K (vibrations below 60 cm^-1 counted as 60): 469.5 J/(mol K)
Rotational constants (GHz): 1.256, 0.304, 0.281

CSCN(C)C(=O)CC(=O)O, C6H11NO3S:

Vibrational wavenumbers, cm⁻¹: 32, 49, 68, 85, 90, 123, 166, 175, 207, 249, 302, 348, 393, 430, 495, 523, 632, 650, 682, 716, 765, 850, 880, 901, 913, 971, 978, 993, 1034, 1137, 1149, 1215, 1237, 1287, 1295, 1325, 1353, 1366, 1436, 1453, 1458, 1474, 1484, 1493, 1506, 1518, 1541, 1679, 1834, 3042, 3053, 3061, 3073, 3120, 3124, 3144, 3156, 3161, 3164, 3323
Zero-point energy: 463 kJ/mol
Entropy at 298.15 K (vibrations below 60 cm^-1 counted as 60): 475.0 J/(mol K)
Rotational constants (GHz): 2.053, 0.464, 0.415

CC(=O)N[C@H]1C[C@@H]1P(C)C, C7H14NOP:

Vibrational wavenumbers, cm⁻¹: 36, 47, 63, 79, 91, 151, 190, 192, 204, 252, 291, 330, 359, 391, 417, 479, 630, 632, 687, 716, 732, 826, 838, 867, 900, 925, 937, 969, 986, 1018, 1043, 1060, 1071, 1098, 1116, 1200, 1240, 1273, 1291, 1316, 1333, 1403, 1417, 1462, 1468, 1476, 1478, 1480, 1491, 1493, 1535, 1751, 3024, 3027, 3057, 3112, 3113, 3125, 3134, 3137, 3140, 3142, 3151, 3151, 3234, 3649
Zero-point energy: 532 kJ/mol
Entropy at 298.15 K (vibrations below 60 cm^-1 counted as 60): 474.2 J/(mol K)
Rotational constants (GHz): 2.145, 0.632, 0.528